Conformers, computed (isolated molecules, atoms numbered as in the SMILES, hydrogens last, from a machine-learned potential, ±0.4 kJ/mol)

Cc1ccc(C[C@H](CC=O)C2CC2)cc1

| conformer | shape | ΔE (kJ/mol) |
| --- | --- | --- |
| 1 | C4-C5-C6-C7 85°; C5-C6-C7-C8 58°; C6-C7-C8-C9 66°; C7-C8-C9-O10 6°; C6-C7-C11-C12 -150° | 0.00 |
| 2 | C4-C5-C6-C7 -72°; C5-C6-C7-C8 -52°; C6-C7-C8-C9 -61°; C7-C8-C9-O10 -1°; C6-C7-C11-C12 -153° | 1.13 |
| 3 | C4-C5-C6-C7 -94°; C5-C6-C7-C8 61°; C6-C7-C8-C9 158°; C7-C8-C9-O10 -15°; C6-C7-C11-C12 -76° | 4.37 |
| 4 | C4-C5-C6-C7 -80°; C5-C6-C7-C8 -64°; C6-C7-C8-C9 -68°; C7-C8-C9-O10 97°; C6-C7-C11-C12 -86° | 4.75 |
| 5 | C4-C5-C6-C7 74°; C5-C6-C7-C8 -174°; C6-C7-C8-C9 156°; C7-C8-C9-O10 -13°; C6-C7-C11-C12 -156° | 5.32 |

Clc1ccc([P@H]C[C@@H]2CO2)cc1

| conformer | shape | ΔE (kJ/mol) |
| --- | --- | --- |
| 1 | C4-C5-P6-C7 -103°; C5-P6-C7-C8 74°; P6-C7-C8-C9 -93° | 0.00 |
| 2 | C4-C5-P6-C7 -80°; C5-P6-C7-C8 -52°; P6-C7-C8-C9 -92° | 0.64 |
| 3 | C4-C5-P6-C7 -95°; C5-P6-C7-C8 92°; P6-C7-C8-C9 41° | 1.91 |
| 4 | C4-C5-P6-C7 -102°; C5-P6-C7-C8 -173°; P6-C7-C8-C9 143° | 3.10 |
| 5 | C4-C5-P6-C7 -108°; C5-P6-C7-C8 -164°; P6-C7-C8-C9 -85° | 4.75 |